# Binding of pairs of molecules (computed, isolated molecules, best geometry found, against the relaxed molecules far apart, machine-learned potential, ±0.1 kcal/mol)

| pair | interaction energy (kcal/mol) | closest contact |
| --- | --- | --- |
| C=CC=C=O with acetaldehyde, CC=O | -4.5 | O···H 2.52 Å |
| CN(C)C1C=C1 with methanethiol, CS | -5.4 | N···H 2.15 Å |
| BCCl with fluoromethane, CF | -4.1 | B···F 1.91 Å |
| O=C1C[C@@H]1O with dimethyl ether, COC | -5.6 | H···H 2.65 Å |